Computed bond strengths (isolated molecules, 298.15 K, from a machine-learned potential, ±0.5 kcal/mol)

**C=CC1CC(N)C(=O)O1**

| bond | radicals formed | bond dissociation enthalpy (kcal/mol) |
| --- | --- | --- |
| C-H | [CH]=CC1CC(N)C(=O)O1 + hydrogen atom ([H]) | 111.7 |
| C-H | C=[C]C1CC(N)C(=O)O1 + hydrogen atom ([H]) | 109.5 |
| C-H | C=CC1[CH]C(N)C(=O)O1 + hydrogen atom ([H]) | 100.6 |
| N-H | C=CC1CC([NH])C(=O)O1 + hydrogen atom ([H]) | 100.6 |
| C-C | vinyl radical ([CH]=C) + NC1C[CH]OC1=O | 99.6 |
| C-H | C=C[C]1CC(N)C(=O)O1 + hydrogen atom ([H]) | 82.3 |
| C-N | C=CC1C[CH]C(=O)O1 + amino radical ([NH2]) | 81.8 |
| C-H | C=CC1C[C](N)C(=O)O1 + hydrogen atom ([H]) | 81.1 |

**C=CC1CC(NC(C)=O)OC1=O**

| bond | radicals formed | bond dissociation enthalpy (kcal/mol) |
| --- | --- | --- |
| C-H | [CH]=CC1CC(NC(C)=O)OC1=O + hydrogen atom ([H]) | 111.7 |
| N-H | C=CC1CC([N]C(C)=O)OC1=O + hydrogen atom ([H]) | 108.5 |
| C-H | C=[C]C1CC(NC(C)=O)OC1=O + hydrogen atom ([H]) | 108.3 |
| C-H | C=CC1[CH]C(NC(C)=O)OC1=O + hydrogen atom ([H]) | 99.0 |
| C-H | [CH2]C(=O)NC1CC(C=C)C(=O)O1 + hydrogen atom ([H]) | 98.3 |
| C-N | C=CC1C[CH]OC1=O + CC([NH])=O | 96.5 |
| C-N | C=CC1CC([NH])OC1=O + acetyl radical (C[C]=O) | 95.1 |
| C-H | C=CC1C[C](NC(C)=O)OC1=O + hydrogen atom ([H]) | 94.7 |
| C-C | vinyl radical ([CH]=C) + CC(=O)NC1C[CH]C(=O)O1 | 94.6 |
| C-C | C=CC1CC(N[C]=O)OC1=O + methyl radical ([CH3]) | 89.3 |
| C-H | C=C[C]1CC(NC(C)=O)OC1=O + hydrogen atom ([H]) | 79.3 |

**C=CC1CC(OC(C)=O)C(=O)O1**

| bond | radicals formed | bond dissociation enthalpy (kcal/mol) |
| --- | --- | --- |
| C-H | [CH]=CC1CC(OC(C)=O)C(=O)O1 + hydrogen atom ([H]) | 111.8 |
| C-H | C=[C]C1CC(OC(C)=O)C(=O)O1 + hydrogen atom ([H]) | 109.8 |
| C-H | C=CC1[CH]C(OC(C)=O)C(=O)O1 + hydrogen atom ([H]) | 99.9 |
| C-C | vinyl radical ([CH]=C) + CC(=O)OC1C[CH]OC1=O | 99.8 |
| C-O | C=CC1CC([O])C(=O)O1 + acetyl radical (C[C]=O) | 99.5 |
| C-H | [CH2]C(=O)OC1CC(C=C)OC1=O + hydrogen atom ([H]) | 98.7 |
| C-C | C=CC1CC(O[C]=O)C(=O)O1 + methyl radical ([CH3]) | 96.1 |
| C-H | C=CC1C[C](OC(C)=O)C(=O)O1 + hydrogen atom ([H]) | 93.4 |
| C-H | C=C[C]1CC(OC(C)=O)C(=O)O1 + hydrogen atom ([H]) | 82.6 |
| C-O | C=CC1C[CH]C(=O)O1 + CC([O])=O | 81.3 |

**C=CC1CC(OC(C)=O)OC1=O**

| bond | radicals formed | bond dissociation enthalpy (kcal/mol) |
| --- | --- | --- |
| C-H | [CH]=CC1CC(OC(C)=O)OC1=O + hydrogen atom ([H]) | 111.4 |
| C-H | C=[C]C1CC(OC(C)=O)OC1=O + hydrogen atom ([H]) | 109.2 |
| C-H | C=CC1[CH]C(OC(C)=O)OC1=O + hydrogen atom ([H]) | 101.4 |
| C-H | C=CC1C[C](OC(C)=O)OC1=O + hydrogen atom ([H]) | 100.7 |
| C-H | [CH2]C(=O)OC1CC(C=C)C(=O)O1 + hydrogen atom ([H]) | 98.9 |
| C-O | C=CC1CC([O])OC1=O + acetyl radical (C[C]=O) | 98.3 |
| C-C | vinyl radical ([CH]=C) + CC(=O)OC1C[CH]C(=O)O1 | 95.7 |
| C-C | C=CC1CC(O[C]=O)OC1=O + methyl radical ([CH3]) | 94.5 |
| C-O | C=CC1C[CH]OC1=O + CC([O])=O | 91.6 |
| C-H | C=C[C]1CC(OC(C)=O)OC1=O + hydrogen atom ([H]) | 80.1 |

**C=CC1CC(OC)C(=O)O1**

| bond | radicals formed | bond dissociation enthalpy (kcal/mol) |
| --- | --- | --- |
| C-H | [CH]=CC1CC(OC)C(=O)O1 + hydrogen atom ([H]) | 111.7 |
| C-H | C=[C]C1CC(OC)C(=O)O1 + hydrogen atom ([H]) | 109.9 |
| C-H | C=CC1[CH]C(OC)C(=O)O1 + hydrogen atom ([H]) | 101.1 |
| C-C | vinyl radical ([CH]=C) + COC1C[CH]OC1=O | 100.0 |
| C-H | [CH2]OC1CC(C=C)OC1=O + hydrogen atom ([H]) | 97.4 |
| C-H | C=CC1C[C](OC)C(=O)O1 + hydrogen atom ([H]) | 86.7 |
| C-O | C=CC1CC([O])C(=O)O1 + methyl radical ([CH3]) | 85.0 |
| C-H | C=C[C]1CC(OC)C(=O)O1 + hydrogen atom ([H]) | 82.6 |
| C-O | C=CC1C[CH]C(=O)O1 + methoxy radical (C[O]) | 79.7 |

**C=CC1CC(OC)OC1=O**

| bond | radicals formed | bond dissociation enthalpy (kcal/mol) |
| --- | --- | --- |
| C-H | [CH]=CC1CC(OC)OC1=O + hydrogen atom ([H]) | 111.0 |
| C-H | C=[C]C1CC(OC)OC1=O + hydrogen atom ([H]) | 108.7 |
| C-H | C=CC1[CH]C(OC)OC1=O + hydrogen atom ([H]) | 101.9 |
| C-H | C=CC1C[C](OC)OC1=O + hydrogen atom ([H]) | 98.4 |
| C-H | [CH2]OC1CC(C=C)C(=O)O1 + hydrogen atom ([H]) | 98.1 |
| C-C | vinyl radical ([CH]=C) + COC1C[CH]C(=O)O1 | 95.4 |
| C-O | C=CC1C[CH]OC1=O + methoxy radical (C[O]) | 92.5 |
| C-O | C=CC1CC([O])OC1=O + methyl radical ([CH3]) | 86.2 |
| C-H | C=C[C]1CC(OC)OC1=O + hydrogen atom ([H]) | 80.0 |

**C=CC1CC(S(C)(=O)=O)C(=O)O1**

| bond | radicals formed | bond dissociation enthalpy (kcal/mol) |
| --- | --- | --- |
| C-H | [CH]=CC1CC(S(C)(=O)=O)C(=O)O1 + hydrogen atom ([H]) | 112.0 |
| C-H | C=[C]C1CC(S(C)(=O)=O)C(=O)O1 + hydrogen atom ([H]) | 110.3 |
| C-H | [CH2]S(=O)(=O)C1CC(C=C)OC1=O + hydrogen atom ([H]) | 104.6 |
| C-C | vinyl radical ([CH]=C) + CS(=O)(=O)C1C[CH]OC1=O | 101.1 |
| C-H | C=CC1[CH]C(S(C)(=O)=O)C(=O)O1 + hydrogen atom ([H]) | 98.7 |
| C-H | C=CC1C[C](S(C)(=O)=O)C(=O)O1 + hydrogen atom ([H]) | 97.5 |
| C-H | C=C[C]1CC(S(C)(=O)=O)C(=O)O1 + hydrogen atom ([H]) | 83.7 |
| C-S | C=CC1CC([S](=O)=O)C(=O)O1 + methyl radical ([CH3]) | 74.9 |
| C-S | C=CC1C[CH]C(=O)O1 + C[S](=O)=O | 66.1 |

**C=CC1CC(S)C(=O)O1**

| bond | radicals formed | bond dissociation enthalpy (kcal/mol) |
| --- | --- | --- |
| C-H | [CH]=CC1CC(S)C(=O)O1 + hydrogen atom ([H]) | 111.8 |
| C-H | C=[C]C1CC(S)C(=O)O1 + hydrogen atom ([H]) | 109.9 |
| C-C | vinyl radical ([CH]=C) + O=C1O[CH]CC1S | 100.1 |
| C-H | C=CC1[CH]C(S)C(=O)O1 + hydrogen atom ([H]) | 99.5 |
| S-H | C=CC1CC([S])C(=O)O1 + hydrogen atom ([H]) | 88.6 |
| C-H | C=CC1C[C](S)C(=O)O1 + hydrogen atom ([H]) | 84.1 |
| C-H | C=C[C]1CC(S)C(=O)O1 + hydrogen atom ([H]) | 83.0 |
| C-S | C=CC1C[CH]C(=O)O1 + sulfanyl radical ([SH]) | 68.7 |